A distorted molecule, computed positions (Å), relaxed positions (Å), forces (eV/Å, ±0.009) and work on the way back, half of force times distance (eV). Atoms in the order of the SMILES, hydrogens last

## C=C[C@@H](OC(=O)CCCO)Oc1ccccc1

atom,x (Å),y (Å),z (Å),x0 (Å),y0 (Å),z0 (Å),Fx (eV/Å),Fy (eV/Å),Fz (eV/Å),work (eV)
C1,-2.637,-3.168,-0.886,-2.595,-3.176,-0.868,1.512,1.042,-0.128,0.026
C2,-2.625,-1.802,-0.926,-2.679,-1.849,-0.857,-2.252,-1.952,0.101,0.110
C3,-1.645,-0.999,-0.174,-1.684,-1.006,-0.139,-0.343,-1.568,1.596,0.040
O4,-0.826,-0.363,-1.073,-0.859,-0.316,-1.100,-2.913,4.159,-1.051,0.160
C5,0.337,-0.788,-1.340,0.358,-0.839,-1.338,2.528,-1.388,-0.311,0.062
O6,0.712,-1.791,-0.797,0.765,-1.853,-0.826,1.624,-1.170,0.034,0.079
C7,1.129,0.051,-2.347,1.122,0.013,-2.316,-3.043,-0.025,0.620,0.021
C8,2.516,-0.348,-2.407,2.580,-0.401,-2.435,4.101,-2.476,-3.428,0.245
C9,3.389,-0.070,-1.176,3.384,-0.073,-1.188,-0.192,0.207,-1.421,0.009
O10,3.327,1.305,-0.929,3.364,1.314,-0.877,-0.208,0.616,1.415,0.036
O11,-2.360,-0.110,0.639,-2.368,-0.031,0.575,-0.590,0.387,-1.417,0.063
C12,-1.654,0.726,1.412,-1.657,0.716,1.484,0.571,1.638,2.998,0.099
C13,-2.414,1.743,2.163,-2.396,1.684,2.159,2.883,-1.956,-0.995,0.086
C14,-1.818,2.523,3.122,-1.777,2.489,3.102,0.805,0.075,-0.171,0.017
C15,-0.406,2.323,3.340,-0.421,2.338,3.379,-0.901,1.767,1.884,0.057
C16,0.324,1.350,2.726,0.307,1.372,2.700,-0.982,-0.351,-1.154,0.019
C17,-0.314,0.535,1.737,-0.301,0.554,1.748,0.135,0.952,0.479,0.013
H18,-1.756,-3.690,-0.416,-1.801,-3.687,-0.340,-1.191,0.460,-0.480,0.009
H19,-3.358,-3.760,-1.454,-3.308,-3.780,-1.410,0.192,0.275,0.395,0.011
H20,-3.524,-1.280,-1.337,-3.458,-1.315,-1.388,1.134,-0.260,0.156,0.038
H21,-1.028,-1.621,0.478,-1.040,-1.609,0.499,-0.069,-0.134,-0.191,-0.002
H22,0.565,-0.056,-3.305,0.607,-0.064,-3.275,0.619,0.208,0.593,0.021
H23,0.992,1.062,-1.979,1.034,1.050,-1.995,0.101,0.393,-0.261,0.002
H24,2.617,-1.493,-2.657,2.648,-1.472,-2.625,-0.382,1.966,0.534,0.023
H25,3.036,0.140,-3.414,3.024,0.111,-3.293,-1.152,-0.889,2.599,0.177
H26,4.423,-0.425,-1.296,4.411,-0.428,-1.303,-0.289,0.075,-0.256,0.003
H27,2.995,-0.574,-0.319,2.954,-0.576,-0.325,-0.382,-0.183,0.545,0.006
H28,3.816,1.802,-1.567,3.872,1.779,-1.545,0.398,0.082,-0.570,0.004
H29,-3.409,1.738,1.939,-3.447,1.787,1.929,-2.578,0.390,-0.381,0.060
H30,-2.429,3.292,3.663,-2.358,3.239,3.622,0.927,-0.891,-0.500,0.067
H31,0.087,2.965,4.109,0.061,2.970,4.110,-0.437,-0.603,-0.758,0.004
H32,1.370,1.258,2.972,1.362,1.249,2.896,0.005,-0.246,-0.192,0.008
H33,0.278,-0.188,1.235,0.294,-0.186,1.235,0.361,-0.597,-0.283,0.002

Sum of the work: 1.574 eV. Energy above the relaxed shape: 1.599 eV